**Electron affinities of radicals, calculated (gas phase, 298.15 K, machine-learned potential, ±1.8 kJ/mol)**

radical	anion	electron affinity (kJ/mol)
C=CC([O])=O	C=CC(=O)[O-]	332
C=CC(=O)O[O]	C=CC(=O)O[O-]	237
C=CC=CB([O])O	C=CC=CB([O-])O	311